## Reaction enthalpies from bond strengths, calculated (gas phase, 298.15 K, bond dissociation enthalpies in kJ/mol, ±2 kJ/mol)

C=CC(F)CS + ClCl (chlorine) → Cl (hydrogen chloride) + C=CC(F)C(S)Cl; broken H-C in C=CC(F)CS 394.8, Cl-Cl in ClCl (chlorine) 242.0; formed H-Cl in Cl (hydrogen chloride) 431.1, C-Cl in C=CC(F)C(S)Cl 317.3; ΔH 636.8 - 748.4 = -111.6 kJ/mol

C=CCC(C)F + C (methane) → CC(C)F + C=CC (propene); broken C-C in C=CCC(C)F 320.5, C-H in C (methane) 438.0; formed C-C in CC(C)F 384.7, C-H in C=CC (propene) 365.6; ΔH 758.5 - 750.3 = 8.2 kJ/mol

C=CCCC(F)Cl + OO (hydrogen peroxide) → C=CCCC(O)(F)Cl + O (water); broken C-H in C=CCCC(F)Cl 412.2, O-O in OO (hydrogen peroxide) 209.5; formed C-O in C=CCCC(O)(F)Cl 436.3, H-O in O (water) 496.4; ΔH 621.7 - 932.7 = -311.0 kJ/mol

CC#CCC(F)N(C)C + CCl (chloromethane) → CC(F)N(C)C + CC#CCCl; broken C-C in CC#CCC(F)N(C)C 323.7, C-Cl in CCl (chloromethane) 349.7; formed C-C in CC(F)N(C)C 376.9, C-Cl in CC#CCCl 293.3; ΔH 673.4 - 670.2 = 3.2 kJ/mol